Geometry and vibrations (computed, isolated molecules, Å, at the energy minimum)

**C#C/C=C/C(=O)OCc1ccc(C(F)(F)F)cc1, C13H9F3O2**

27
C13H9F3O2
C -2.041 1.570 0.729
O 1.753 -0.894 0.662
C 1.955 -5.343 -3.138
C -2.569 3.763 -0.355
H 0.117 -4.181 -0.695
O -0.008 -2.276 0.939
F -2.074 4.457 -1.386
F -2.902 4.656 0.589
H 1.741 2.336 0.589
H 2.326 -5.948 -3.928
H -3.099 1.358 0.761
C 1.617 -2.730 -0.750
C -1.586 2.754 0.162
H 2.527 -2.350 -1.188
C -1.127 0.657 1.242
H 2.115 0.446 2.114
C 1.029 -3.855 -1.180
C 1.009 -1.975 0.364
F -3.705 3.191 -0.766
H -1.468 -0.276 1.666
H 0.119 3.960 -0.332
C -0.225 3.037 0.111
C 0.239 0.927 1.194
C 1.541 -4.649 -2.241
H 0.799 -0.695 2.488
C 1.238 -0.061 1.722
C 0.681 2.122 0.627

Vibrational wavenumbers, cm⁻¹: 6, 19, 28, 60, 73, 101, 115, 136, 165, 200, 229, 260, 290, 335, 363, 387, 407, 411, 423, 471, 510, 546, 584, 601, 646, 646, 652, 656, 729, 734, 750, 780, 834, 859, 875, 884, 924, 981, 992, 998, 1000, 1031, 1038, 1044, 1090, 1132, 1179, 1196, 1207, 1208, 1246, 1289, 1308, 1330, 1339, 1357, 1359, 1410, 1452, 1498, 1561, 1632, 1670, 1672, 1774, 2161, 3090, 3152, 3178, 3183, 3202, 3212, 3216, 3219, 3459
Zero-point energy: 119.7 kcal/mol
Entropy at 298.15 K (vibrations below 60 cm^-1 counted as 60): 548.3 J/(mol K)
Rotational constants (GHz): 0.846, 0.152, 0.142

**O=C(Cc1cccs1)O/N=C/CO, C8H9NO3S**

22
C8H9NO3S
C -0.641 -1.022 2.973
C -0.046 0.269 2.511
O 0.999 1.602 1.111
H 2.489 0.723 -1.724
C 0.468 0.033 -1.530
H 2.199 -0.336 -0.333
C 1.623 1.712 -0.103
H -2.447 0.495 -3.100
C 1.781 0.464 -0.939
H -0.238 -1.267 3.958
O 1.995 2.800 -0.433
H -0.177 1.169 3.105
C -1.600 0.064 -2.590
C -1.492 -1.266 -2.305
H -0.334 -1.782 1.219
H -1.718 -0.859 3.101
S -0.022 -1.613 -1.497
H -2.186 -2.056 -2.533
O -0.383 -2.107 2.125
H -0.361 1.878 -2.269
N 0.565 0.290 1.398
C -0.472 0.810 -2.144

Vibrational wavenumbers, cm⁻¹: 25, 49, 59, 91, 99, 120, 204, 219, 263, 288, 297, 336, 391, 480, 514, 530, 566, 576, 652, 708, 721, 758, 805, 849, 868, 883, 886, 921, 932, 962, 1017, 1048, 1059, 1097, 1136, 1153, 1191, 1251, 1268, 1294, 1343, 1349, 1355, 1396, 1451, 1472, 1480, 1502, 1582, 1704, 1830, 2994, 3071, 3081, 3137, 3139, 3206, 3225, 3257, 3770
Zero-point energy: 102.8 kcal/mol
Entropy at 298.15 K (vibrations below 60 cm^-1 counted as 60): 476.7 J/(mol K)
Rotational constants (GHz): 0.782, 0.649, 0.412

**CC(=O)OCC(=O)N(C)CCC#N, C8H12N2O3**

25
C8H12N2O3
H 0.583 3.651 0.842
H -0.908 -2.249 0.858
O 0.878 -1.000 -2.062
H 0.497 1.641 2.236
O 0.681 -2.445 -0.353
H -1.087 -1.442 -0.717
O 1.313 -0.160 0.862
H 2.297 -3.803 -1.772
H -1.138 2.314 2.108
C 1.295 -1.949 -1.454
N -1.807 3.325 -1.183
H -2.470 0.622 -0.266
H -2.804 1.061 1.408
C -0.333 1.828 1.560
N -0.822 0.551 1.073
C 0.120 -0.357 0.707
C -0.914 3.079 -0.492
C 2.522 -2.739 -1.779
C -0.400 -1.656 0.100
H 3.268 -2.549 -1.010
C 0.167 2.732 0.430
H 0.956 2.217 -0.117
C -2.237 0.387 0.772
H 2.903 -2.434 -2.747
H -2.559 -0.627 0.995

Vibrational wavenumbers, cm⁻¹: 25, 47, 60, 62, 82, 97, 133, 142, 154, 183, 246, 312, 328, 345, 370, 417, 441, 500, 559, 595, 604, 623, 680, 814, 833, 862, 900, 985, 1010, 1037, 1052, 1065, 1071, 1120, 1150, 1160, 1226, 1255, 1274, 1316, 1332, 1363, 1391, 1404, 1411, 1455, 1473, 1474, 1479, 1481, 1487, 1498, 1508, 1533, 1739, 1811, 2296, 3045, 3068, 3071, 3074, 3079, 3121, 3124, 3132, 3139, 3145, 3145, 3183
Zero-point energy: 126.7 kcal/mol
Entropy at 298.15 K (vibrations below 60 cm^-1 counted as 60): 508.7 J/(mol K)
Rotational constants (GHz): 1.389, 0.459, 0.429

**NC[C@H](c1nnc(N[C@H]2C[C@@H]3CCC[C@H]3CO2)o1)c1cncs1, C15H21N5O2S**

44
C15H21N5O2S
H -1.932 2.268 3.601
H 1.109 2.369 2.962
H 0.397 2.683 5.295
C -1.745 -1.414 -5.285
C 3.984 0.131 5.239
O 0.178 0.832 -1.552
H 1.268 -1.264 4.308
C -1.080 0.788 -2.230
C 0.752 1.519 3.548
H -2.441 0.666 -4.993
N 3.201 -0.898 5.107
H 1.284 -2.279 -2.241
N -1.165 0.130 2.738
H 1.663 -0.820 -3.162
C -0.924 0.050 -3.537
C 0.912 -1.294 -2.528
H -0.567 1.207 5.209
N -1.400 -0.639 1.584
C -2.152 -0.202 -4.403
C 2.030 -0.522 4.496
H -1.836 0.302 -1.600
H 0.430 -1.630 -5.237
H 1.716 -0.196 -0.841
C -0.404 -1.358 -3.279
H -1.369 1.828 -2.363
N -1.238 2.872 4.024
H -1.157 -1.877 -2.670
N -0.003 -1.181 -0.277
C 1.920 0.797 4.160
H -1.591 -1.114 -6.320
S 3.355 1.615 4.633
H 4.963 0.088 5.689
H -2.529 -2.168 -5.287
C 0.748 -0.434 -1.275
O 0.636 0.224 1.466
H -3.001 -0.463 -3.768
H -0.801 -1.691 -0.624
C -0.438 -1.976 -4.671
C -0.312 -0.549 0.895
H -0.412 -3.064 -4.661
C -0.194 2.056 4.627
H -0.165 0.576 -4.128
C 0.018 0.617 2.620
H -1.707 3.416 4.734

Vibrational wavenumbers, cm⁻¹: 14, 20, 20, 39, 50, 66, 79, 104, 119, 126, 149, 190, 199, 250, 256, 273, 295, 305, 329, 338, 353, 370, 413, 454, 494, 499, 533, 550, 586, 608, 623, 634, 639, 670, 706, 732, 759, 765, 778, 804, 807, 828, 829, 874, 881, 885, 887, 901, 916, 944, 950, 977, 984, 989, 1013, 1015, 1025, 1043, 1058, 1081, 1101, 1120, 1128, 1135, 1144, 1147, 1153, 1162, 1193, 1198, 1217, 1243, 1250, 1259, 1263, 1274, 1287, 1302, 1307, 1324, 1329, 1330, 1336, 1348, 1352, 1358, 1385, 1391, 1400, 1418, 1426, 1426, 1443, 1448, 1486, 1492, 1494, 1502, 1504, 1515, 1522, 1558, 1620, 1660, 1677, 2966, 2992, 3011, 3014, 3042, 3043, 3050, 3055, 3070, 3091, 3094, 3102, 3103, 3111, 3116, 3121, 3217, 3231, 3508, 3597, 3598
Zero-point energy: 229.9 kcal/mol
Entropy at 298.15 K (vibrations below 60 cm^-1 counted as 60): 627.7 J/(mol K)
Rotational constants (GHz): 0.558, 0.101, 0.093

**NC[C@H](c1nnc(N[C@H]2C[C@@H]3CCC[C@@H]3CO2)o1)c1cncs1, C15H21N5O2S**

44
C15H21N5O2S
C 1.523 0.965 -2.246
C 1.666 3.141 -1.000
N -3.061 -1.258 4.262
H -2.960 -3.318 4.006
C -1.896 -3.768 1.602
H 1.151 -0.662 -0.871
C -1.895 -2.474 2.361
C -1.349 -0.024 -0.120
N -1.223 -5.863 0.851
O 1.321 1.023 0.167
C 1.322 2.478 -2.341
N -2.477 0.451 0.293
H 1.140 0.468 -3.137
H -0.939 -2.417 2.890
H -2.772 -6.435 -0.448
H 2.449 2.555 -4.221
C -2.352 -5.705 0.226
H -2.202 -1.171 4.788
H 2.588 0.742 -2.177
C -0.964 -4.763 1.630
C 3.203 3.181 -0.992
C 3.634 3.208 -2.477
C -1.968 -1.313 1.430
H 3.587 2.291 -0.494
C 1.048 2.421 0.185
C 0.866 0.378 -1.009
H -3.182 -0.418 3.712
H -0.956 1.268 -1.548
H -0.034 2.587 0.212
H 4.190 4.110 -2.724
H 1.277 4.164 -1.012
H 1.462 2.782 1.124
N -0.579 0.419 -1.157
C -3.037 -2.418 3.397
H 0.296 2.703 -2.643
H -3.987 -2.468 2.866
H 3.570 4.043 -0.439
S -3.173 -4.225 0.541
H -0.056 -4.728 2.213
H 1.984 4.118 -3.560
N -2.887 -0.423 1.316
C 2.329 3.118 -3.295
O -0.945 -1.129 0.541
H 4.288 2.366 -2.701

Vibrational wavenumbers, cm⁻¹: 13, 23, 28, 42, 45, 63, 97, 109, 122, 125, 149, 170, 186, 226, 262, 274, 300, 331, 347, 358, 362, 368, 414, 427, 497, 556, 562, 602, 616, 621, 632, 639, 641, 662, 720, 731, 746, 763, 789, 798, 805, 812, 830, 852, 857, 877, 887, 888, 904, 910, 930, 957, 979, 989, 998, 1014, 1039, 1052, 1058, 1059, 1074, 1080, 1111, 1122, 1138, 1159, 1167, 1171, 1196, 1208, 1222, 1229, 1243, 1252, 1262, 1282, 1283, 1295, 1310, 1322, 1330, 1337, 1344, 1350, 1362, 1363, 1380, 1392, 1396, 1406, 1413, 1422, 1442, 1452, 1484, 1488, 1491, 1495, 1503, 1516, 1525, 1561, 1618, 1664, 1677, 3007, 3024, 3032, 3036, 3049, 3055, 3056, 3058, 3069, 3091, 3101, 3102, 3104, 3107, 3116, 3120, 3219, 3230, 3509, 3599, 3600
Zero-point energy: 230.1 kcal/mol
Entropy at 298.15 K (vibrations below 60 cm^-1 counted as 60): 625.5 J/(mol K)
Rotational constants (GHz): 0.521, 0.107, 0.098

**CN(/C=C/C1CCC1)Cc1ccc(F)cc1, C14H18FN**

34
C14H18FN
C 0.743 -2.813 0.952
H -1.479 1.127 -1.922
H 1.518 -1.798 4.600
C 0.101 -1.677 2.967
C 0.948 4.030 -2.229
H 0.349 -0.008 0.265
H 0.314 2.347 -3.472
F 3.327 -3.222 3.435
C -0.496 0.019 -0.413
H 0.720 4.772 -2.990
C 1.285 -2.076 3.583
H -0.605 -1.070 3.517
H 2.662 -3.807 1.015
C -0.184 -2.042 1.655
H -2.002 -0.918 1.660
N -1.306 -1.112 -0.338
C 1.932 -3.214 1.546
C -0.165 3.643 -1.232
H -3.193 -0.245 -0.779
C 2.177 -2.838 2.856
C -0.638 1.067 -1.239
C 1.005 2.547 -2.651
H 1.971 2.104 -2.882
H -0.192 4.131 -0.260
H 1.857 4.324 -1.706
C -2.530 -1.058 -1.104
C 0.344 2.180 -1.296
C -1.485 -1.638 1.010
H -2.131 -2.514 0.925
H 1.123 2.033 -0.544
H -1.149 3.718 -1.698
H 0.534 -3.082 -0.074
H -3.058 -2.004 -1.000
H -2.297 -0.907 -2.157

Vibrational wavenumbers, cm⁻¹: 21, 32, 39, 78, 94, 108, 148, 169, 209, 248, 300, 311, 324, 345, 354, 418, 424, 445, 463, 513, 528, 586, 643, 666, 717, 782, 785, 805, 826, 833, 844, 862, 901, 915, 936, 947, 955, 973, 982, 995, 1011, 1035, 1037, 1077, 1110, 1116, 1151, 1174, 1178, 1200, 1221, 1233, 1244, 1253, 1255, 1259, 1264, 1270, 1282, 1290, 1318, 1319, 1339, 1352, 1414, 1417, 1448, 1463, 1481, 1491, 1495, 1507, 1516, 1522, 1552, 1646, 1660, 1705, 2962, 2970, 3044, 3050, 3056, 3058, 3066, 3085, 3111, 3114, 3130, 3130, 3157, 3166, 3181, 3193, 3216, 3216
Zero-point energy: 182.6 kcal/mol
Entropy at 298.15 K (vibrations below 60 cm^-1 counted as 60): 521.4 J/(mol K)
Rotational constants (GHz): 0.794, 0.226, 0.195